Deprotonation enthalpies (calculated, gas phase, 298.15 K, ±0.4 kcal/mol)

NCC#CCO

{"ion_formed": "NCC#CC[O-]", "atom": "O", "deprotonation_enthalpy_kcal_per_mol": 370.7}
{"ion_formed": "[NH-]CC#CCO", "atom": "N", "deprotonation_enthalpy_kcal_per_mol": 388.3}

C=CC1COC(C=O)C1

{"ion_formed": "C=CC1CO[C-](C=O)C1", "atom": "C", "deprotonation_enthalpy_kcal_per_mol": 364.5}